# Bond dissociation enthalpy by substituent (calculated, gas phase, 298.15 K, machine-learned potential, ±3 kJ/mol)

substituent: molecule, product, bond dissociation enthalpy (kJ/mol)
cyanomethyl: N#CCC(=O)CC=O, N#CC[C]=O + [CH2]C=O, 327.7
methyl: CC(=O)CC=O, C[C]=O + [CH2]C=O, 312.6
dihydroxyboryl: O=CCC(=O)B(O)O, [CH2]C=O + O=[C]B(O)O, 298.8
chloro: O=CCC(=O)Cl, [CH2]C=O + O=[C]Cl, 319.6
propargyl: C#CCC(=O)CC=O, C#CC[C]=O + [CH2]C=O, 322.1

phenoxy: COC(=O)c1ccc(Oc2ccccc2)cc1, COC(=O)c1[c]cc(Oc2ccccc2)cc1 + [H], 475.1
formyl: COC(=O)c1ccc(C=O)cc1, COC(=O)c1[c]cc(C=O)cc1 + [H], 476.5
dimethylphosphoryl: COC(=O)c1ccc(P(C)(C)=O)cc1, COC(=O)c1[c]cc(P(C)(C)=O)cc1 + [H], 475.8
nitro: COC(=O)c1ccc([N+](=O)[O-])cc1, COC(=O)c1[c]cc([N+](=O)[O-])cc1 + [H], 479.0
acetamido: COC(=O)c1ccc(NC(C)=O)cc1, COC(=O)c1[c]cc(NC(C)=O)cc1 + [H], 475.3

benzyl: C=Cc1ccc(Cc2ccccc2)cc1, C=Cc1c[c]c(Cc2ccccc2)cc1 + [H], 471.6
vinyl: C=Cc1ccc(C=C)cc1, C=Cc1[c]cc(C=C)cc1 + [H], 468.8
trifluoromethyl: C=Cc1ccc(C(F)(F)F)cc1, C=Cc1c[c]c(C(F)(F)F)cc1 + [H], 477.7
azidocarbonyl: C=Cc1ccc(C(=O)N=[N+]=[N-])cc1, C=Cc1c[c]c(C(=O)N=[N+]=[N-])cc1 + [H], 475.0
hydroxymethyl: C=Cc1ccc(CO)cc1, C=Cc1c[c]c(CO)cc1 + [H], 474.4